Calculated positions (Å), relaxed molecules. Atoms in the order of the SMILES, hydrogens last

COCC(=O)OC(=O)Cc1ccco1:

atom  x (Å)   y (Å)   z (Å)
C1    0.899   0.298   1.770
O2    0.161   1.398   1.270
C3    0.991   2.378   0.720
C4    1.605   1.972   -0.613
O5    2.654   2.357   -1.022
O6    0.898   1.014   -1.327
C7    -0.454  1.187   -1.475
O8    -0.995  2.244   -1.351
C9    -1.105  -0.105  -1.903
C10   -1.012  -1.179  -0.880
C11   -0.203  -2.258  -0.734
C12   -0.630  -2.922  0.461
C13   -1.663  -2.191  0.945
O14   -1.911  -1.122  0.142
H15   1.466   -0.196  0.976
H16   0.181   -0.406  2.178
H17   1.586   0.621   2.557
H18   0.389   3.268   0.548
H19   1.827   2.630   1.378
H20   -2.145  0.116   -2.133
H21   -0.602  -0.444  -2.807
H22   0.595   -2.543  -1.396
H23   -0.228  -3.820  0.893
H24   -2.305  -2.294  1.799

COC[SiH2]C[Si](C)(C)C:

atom  x (Å)   y (Å)   z (Å)
C1    2.319   0.316   2.359
O2    1.109   0.652   1.719
C3    1.224   1.852   0.970
Si4   -0.403  2.208   0.088
C5    -0.776  1.003   -1.279
Si6   -0.841  -0.836  -0.891
C7    0.893   -1.531  -0.865
C8    -1.811  -1.683  -2.249
C9    -1.687  -1.130  0.745
H10   3.120   0.169   1.627
H11   2.624   1.101   3.056
H12   2.155   -0.609  2.905
H13   2.042   1.768   0.240
H14   1.481   2.689   1.633
H15   -0.273  3.581   -0.454
H16   -1.488  2.206   1.092
H17   -0.051  1.156   -2.085
H18   -1.751  1.289   -1.690
H19   1.391   -1.378  -1.825
H20   1.486   -1.051  -0.087
H21   0.878   -2.604  -0.667
H22   -1.866  -2.759  -2.077
H23   -2.833  -1.302  -2.299
H24   -1.349  -1.524  -3.226
H25   -1.800  -2.199  0.935
H26   -2.683  -0.685  0.763
H27   -1.106  -0.699  1.561

CS[C@@](N)(O)Cc1ccco1:

atom  x (Å)   y (Å)   z (Å)
C1    1.401   1.104   1.847
S2    0.525   -0.469  1.911
C3    0.964   -1.171  0.279
N4    2.367   -1.450  0.247
O5    0.230   -2.377  0.180
C6    0.632   -0.231  -0.887
C7    -0.759  0.283   -0.884
C8    -1.284  1.533   -0.887
C9    -2.709  1.380   -0.858
C10   -2.943  0.049   -0.840
O11   -1.767  -0.642  -0.863
H12   0.889   1.816   1.202
H13   2.422   0.942   1.510
H14   1.415   1.495   2.861
H15   2.589   -2.096  0.995
H16   2.600   -1.902  -0.630
H17   -0.700  -2.153  0.060
H18   0.830   -0.792  -1.806
H19   1.310   0.618   -0.864
H20   -0.723  2.451   -0.905
H21   -3.453  2.156   -0.851
H22   -3.836  -0.547  -0.816

O=C(O)C[C@@H]1CC[C@H]1c1ccncc1:

atom  x (Å)   y (Å)   z (Å)
O1    -2.689  -0.927  1.022
C2    -1.891  -0.216  1.575
O3    -1.060  -0.667  2.537
C4    -1.650  1.234   1.263
C5    -0.315  1.407   0.558
C6    -0.022  2.723   -0.192
C7    0.699   1.885   -1.271
C8    -0.096  0.651   -0.782
C9    0.528   -0.708  -0.738
C10   -0.201  -1.844  -1.079
C11   0.394   -3.095  -0.976
N12   1.649   -3.290  -0.565
C13   2.345   -2.198  -0.239
C14   1.838   -0.907  -0.306
H15   -1.234  -1.612  2.629
H16   -2.463  1.568   0.622
H17   -1.664  1.809   2.190
H18   0.505   1.168   1.237
H19   0.544   3.491   0.330
H20   -0.942  3.157   -0.581
H21   1.760   1.785   -1.048
H22   0.579   2.171   -2.312
H23   -1.049  0.597   -1.312
H24   -1.229  -1.759  -1.404
H25   -0.165  -3.985  -1.235
H26   3.362   -2.365  0.093
H27   2.466   -0.075  -0.018

O=C(O)/C=C/c1cccc(O)c1:

atom  x (Å)   y (Å)   z (Å)
O1    -0.250  3.792   1.587
C2    0.713   3.068   1.543
O3    1.916   3.431   2.039
C4    0.758   1.712   0.970
C5    -0.346  1.189   0.421
C6    -0.480  -0.131  -0.191
C7    -1.733  -0.522  -0.662
C8    -1.904  -1.774  -1.246
C9    -0.834  -2.645  -1.370
C10   0.421   -2.255  -0.904
O11   1.440   -3.147  -1.054
C12   0.601   -1.011  -0.320
H13   1.800   4.322   2.394
H14   1.702   1.191   1.022
H15   -1.238  1.806   0.432
H16   -2.571  0.154   -0.565
H17   -2.878  -2.072  -1.605
H18   -0.946  -3.620  -1.821
H19   2.248   -2.766  -0.703
H20   1.585   -0.727  0.032

CC(C)CC(=N)OCCl:

atom  x (Å)   y (Å)   z (Å)
C1    -0.846  1.456   -0.896
C2    -0.963  -0.036  -1.182
C3    -2.027  -0.674  -0.299
C4    0.389   -0.763  -1.058
C5    0.978   -0.691  0.319
N6    0.812   -1.476  1.298
O7    1.770   0.415   0.451
C8    2.268   0.672   1.729
Cl9   1.068   1.538   2.730
H10   -0.597  1.637   0.149
H11   -0.073  1.920   -1.507
H12   -1.793  1.952   -1.107
H13   -1.266  -0.161  -2.225
H14   -2.991  -0.191  -0.458
H15   -2.145  -1.736  -0.518
H16   -1.772  -0.568  0.757
H17   0.255   -1.814  -1.314
H18   1.101   -0.328  -1.760
H19   0.209   -2.245  1.027
H20   3.115   1.334   1.607
H21   2.510   -0.244  2.255